**Reaction enthalpies from bond strengths, computed (isolated molecules, 298.15 K, bond dissociation enthalpies in kJ/mol, from a machine-learned potential, ±1.9 kJ/mol)**

CC(=NO)N(C)C + hydrogen fluoride (F) -> CC(F)=NO + dimethylamine (CNC): ΔH 51.0 kJ/mol
  broken: C-N in CC(=NO)N(C)C 379.3, F-H in hydrogen fluoride (F) 570.3
  formed: C-F in CC(F)=NO 506.0, N-H in dimethylamine (CNC) 392.6